**Effects of one substituent, computed (gas phase, 298.15 K, ±2 kJ/mol)**

**Bond dissociation enthalpy**

substituent: molecule | product | bond dissociation enthalpy (kJ/mol)
benzyl: N#CCNC(=S)NCc1ccccc1 | N#CC[N]C(=S)NCc1ccccc1 + [H] | 409.2
4-nitrophenyl: N#CCNC(=S)Nc1ccc([N+](=O)[O-])cc1 | N#CC[N]C(=S)Nc1ccc([N+](=O)[O-])cc1 + [H] | 402.8
chloro: N#CCNC(=S)NCl | N#CC[N]C(=S)NCl + [H] | 418.2
isopropyl: CC(C)NC(=S)NCC#N | CC(C)NC(=S)[N]CC#N + [H] | 404.7
H: N#CCNC(N)=S | N#CC[N]C(N)=S + [H] | 404.8
2-hydroxyethyl: N#CCNC(=S)NCCO | N#CC[N]C(=S)NCCO + [H] | 410.6

**Deprotonation enthalpy**

substituent: molecule | product | deprotonation enthalpy (kJ/mol)
carboxy: CC(CC#N)CC(=O)O | CC([CH-]C(=O)O)CC#N | 1491.6
nitro: CC(CC#N)C[N+](=O)[O-] | CC([CH-][N+](=O)[O-])CC#N | 1437.0
formyl: CC(CC#N)CC=O | CC([CH-]C=O)CC#N | 1470.5
acetyl: CC(=O)CC(C)CC#N | CC(=O)[CH-]C(C)CC#N | 1482.5
methylsulfonyl: CC(CC#N)CS(C)(=O)=O | CC([CH-]S(C)(=O)=O)CC#N | 1498.2
cyano: CC(CC#N)CC#N | CC([CH-]C#N)CC#N | 1516.0
carbamoyl: CC(CC#N)CC(N)=O | CC([CH-]C(N)=O)CC#N | 1517.7
methoxycarbonyl: COC(=O)CC(C)CC#N | COC(=O)[CH-]C(C)CC#N | 1504.4

**Exchange of bromine for chlorine with Cl**

substituent: molecule | product | reaction enthalpy (kJ/mol)
acetoxy: CC(=O)OC(Br)Cc1ccc(C(F)(F)F)cc1 | CC(=O)OC(Cl)Cc1ccc(C(F)(F)F)cc1 + Br | 5.6
mercapto: FC(F)(F)c1ccc(CC(S)Br)cc1 | FC(F)(F)c1ccc(CC(S)Cl)cc1 + Br | 8.0
nitro: O=[N+]([O-])C(Br)Cc1ccc(C(F)(F)F)cc1 | O=[N+]([O-])C(Cl)Cc1ccc(C(F)(F)F)cc1 + Br | 7.2
formyl: O=CC(Br)Cc1ccc(C(F)(F)F)cc1 | O=CC(Cl)Cc1ccc(C(F)(F)F)cc1 + Br | 10.9
H: FC(F)(F)c1ccc(CCBr)cc1 | FC(F)(F)c1ccc(CCCl)cc1 + Br | 9.1
carbamoyl: NC(=O)C(Br)Cc1ccc(C(F)(F)F)cc1 | NC(=O)C(Cl)Cc1ccc(C(F)(F)F)cc1 + Br | 6.5
2-hydroxyethyl: OCCC(Br)Cc1ccc(C(F)(F)F)cc1 | OCCC(Cl)Cc1ccc(C(F)(F)F)cc1 + Br | 8.2
2-thienyl: FC(F)(F)c1ccc(CC(Br)c2cccs2)cc1 | FC(F)(F)c1ccc(CC(Cl)c2cccs2)cc1 + Br | 9.4
bromo: FC(F)(F)c1ccc(CC(Br)Br)cc1 | FC(F)(F)c1ccc(CC(Cl)Br)cc1 + Br | 6.9